Proton affinities, calculated (isolated molecules, 298.15 K, from a machine-learned potential, ±0.5 kcal/mol)

CS(=O)C1CCC(CN)CC1:

ion formed,atom,proton affinity (kcal/mol)
CS(=[OH+])C1CCC(CN)CC1,O,219.2

CS(=O)C1CCC(OC(F)(F)F)CC1:

ion formed,atom,proton affinity (kcal/mol)
CS(=[OH+])C1CCC(OC(F)(F)F)CC1,O,215.2

CS(=O)C1CCC(c2ccc(F)cc2)CC1:

ion formed,atom,proton affinity (kcal/mol)
CS(=[OH+])C1CCC(c2ccc(F)cc2)CC1,O,217.3

CSC1CCC(Br)CC1:

ion formed,atom,proton affinity (kcal/mol)
C[SH+]C1CCC(Br)CC1,S,204.1

CSC1CCC(C(N)=O)CC1:

ion formed,atom,proton affinity (kcal/mol)
CSC1CCC(C(N)=[OH+])CC1,O,214.8
C[SH+]C1CCC(C(N)=O)CC1,S,205.6

CSC1CCC(C)CC1:

ion formed,atom,proton affinity (kcal/mol)
C[SH+]C1CCC(C)CC1,S,207.1